# Electron affinities of radicals, computed (isolated molecules, 298.15 K, from a machine-learned potential, ±0.6 kcal/mol)

radical	anion	electron affinity (kcal/mol)
[NH]CNC(=O)C(Cc1ccccc1)C(N)=O	[NH-]CNC(=O)C(Cc1ccccc1)C(N)=O	35.9
NC[N]C(=O)C(Cc1ccccc1)C(N)=O	NC[N-]C(=O)C(Cc1ccccc1)C(N)=O	80.9
NCNC(=O)[C](Cc1ccccc1)C(N)=O	NCNC(=O)[C-](Cc1ccccc1)C(N)=O	63.3
[NH]C(=O)C(Cc1ccccc1)C(=O)NCN	[NH-]C(=O)C(Cc1ccccc1)C(=O)NCN	80.4
NC[N]C(=O)C(S)C[N+](=O)[O-]	NC[N-]C(=O)C(S)C[N+](=O)[O-]	84.1
NCNC(=O)[C](S)C[N+](=O)[O-]	NCNC(=O)[C-](S)C[N+](=O)[O-]	61.1
NCNC(=O)C([S])C[N+](=O)[O-]	NCNC(=O)C([S-])C[N+](=O)[O-]	72.9